Enthalpies of homolysis of C[N+](C)([O-])CCCl, computed (gas phase, 298.15 K, machine-learned potential, ±0.4 kcal/mol)

bond: radicals formed; enthalpy of homolysis (kcal/mol)
C-C: [CH2][N+](C)(C)[O-] + [CH2]Cl; 88.8
C-Cl: [CH2]C[N+](C)(C)[O-] + [Cl] (chlorine atom); 83.8
C-H: [CH2][N+](C)([O-])CCCl + [H] (hydrogen atom); 102.1
C-H: C[N+](C)([O-])[CH]CCl + [H] (hydrogen atom); 99.2
C-H: C[N+](C)([O-])C[CH]Cl + [H] (hydrogen atom); 97.2